Electron affinities of radicals (calculated, gas phase, 298.15 K, ±2 kJ/mol):

| radical | anion | electron affinity (kJ/mol) |
| --- | --- | --- |
| [CH2]S(=O)(=O)CC=Cc1cccc(Br)c1 | [CH2-]S(=O)(=O)CC=Cc1cccc(Br)c1 | 241 |
| CS(=O)(=O)[CH]C=Cc1cccc(Br)c1 | CS(=O)(=O)[CH-]C=Cc1cccc(Br)c1 | 236 |